## Conformers (computed, isolated molecules, atoms numbered as in the SMILES, hydrogens last, ±0.1 kcal/mol)

### CP(C)[C@@H](O)COP(=O)(O)O

{"conformer": "1", "shape": "C1-P2-C4-O5 65°; P2-C4-O5-H19 83°; P2-C4-C6-O7 -32°; C4-C6-O7-P8 -65°; C6-O7-P8-O9 -7°; hydrogen bond O5-H···O9 1.83 Å", "energy_above_the_lowest_kcal_per_mol": 0.00}
{"conformer": "2", "shape": "C1-P2-C4-O5 63°; P2-C4-O5-H19 78°; P2-C4-C6-O7 -65°; C4-C6-O7-P8 98°; C6-O7-P8-O9 15°", "energy_above_the_lowest_kcal_per_mol": 2.13}
{"conformer": "3", "shape": "C1-P2-C4-O5 -42°; P2-C4-O5-H19 175°; P2-C4-C6-O7 -74°; C4-C6-O7-P8 -78°; C6-O7-P8-O9 -20°; hydrogen bond O5-H···O9 2.22 Å; hydrogen bond O10-H···O5 2.13 Å", "energy_above_the_lowest_kcal_per_mol": 2.35}
{"conformer": "4", "shape": "C1-P2-C4-O5 -47°; P2-C4-O5-H19 79°; P2-C4-C6-O7 -58°; C4-C6-O7-P8 -84°; C6-O7-P8-O9 62°; hydrogen bond O5-H···O9 1.88 Å", "energy_above_the_lowest_kcal_per_mol": 2.77}
{"conformer": "5", "shape": "C1-P2-C4-O5 134°; P2-C4-O5-H19 59°; P2-C4-C6-O7 -77°; C4-C6-O7-P8 34°; C6-O7-P8-O9 -60°; hydrogen bond O5-H···O9 1.83 Å", "energy_above_the_lowest_kcal_per_mol": 3.81}

### C#CCCCSC

{"conformer": "1", "shape": "C2-C3-C4-C5 -62°; C3-C4-C5-S6 -64°; C4-C5-S6-C7 -70°", "energy_above_the_lowest_kcal_per_mol": 0.00}
{"conformer": "2", "shape": "C2-C3-C4-C5 -62°; C3-C4-C5-S6 -62°; C4-C5-S6-C7 99°", "energy_above_the_lowest_kcal_per_mol": 0.35}
{"conformer": "3", "shape": "C2-C3-C4-C5 180°; C3-C4-C5-S6 -62°; C4-C5-S6-C7 -67°", "energy_above_the_lowest_kcal_per_mol": 0.39}
{"conformer": "4", "shape": "C2-C3-C4-C5 -63°; C3-C4-C5-S6 -179°; C4-C5-S6-C7 -73°", "energy_above_the_lowest_kcal_per_mol": 0.42}
{"conformer": "5", "shape": "C2-C3-C4-C5 -61°; C3-C4-C5-S6 -66°; C4-C5-S6-C7 176°", "energy_above_the_lowest_kcal_per_mol": 0.48}

### C=CCOC(=O)NCC(N)=O

{"conformer": "1", "shape": "C1-C2-C3-O4 116°; C2-C3-O4-C5 -86°; C3-O4-C5-O6 -6°; O4-C5-N7-C8 178°; C5-N7-C8-C9 -81°; hydrogen bond N10-H···O6 2.06 Å", "energy_above_the_lowest_kcal_per_mol": 0.00}
{"conformer": "2", "shape": "C1-C2-C3-O4 126°; C2-C3-O4-C5 173°; C3-O4-C5-O6 2°; O4-C5-N7-C8 178°; C5-N7-C8-C9 -81°; hydrogen bond N10-H···O6 2.06 Å", "energy_above_the_lowest_kcal_per_mol": 0.02}
{"conformer": "3", "shape": "C1-C2-C3-O4 126°; C2-C3-O4-C5 176°; C3-O4-C5-O6 0°; O4-C5-N7-C8 180°; C5-N7-C8-C9 82°; hydrogen bond N10-H···O6 2.06 Å", "energy_above_the_lowest_kcal_per_mol": 0.03}
{"conformer": "4", "shape": "C1-C2-C3-O4 -123°; C2-C3-O4-C5 -179°; C3-O4-C5-O6 1°; O4-C5-N7-C8 179°; C5-N7-C8-C9 -81°; hydrogen bond N10-H···O6 2.06 Å", "energy_above_the_lowest_kcal_per_mol": 0.03}
{"conformer": "5", "shape": "C1-C2-C3-O4 0°; C2-C3-O4-C5 178°; C3-O4-C5-O6 1°; O4-C5-N7-C8 179°; C5-N7-C8-C9 -81°; hydrogen bond N10-H···O6 2.07 Å", "energy_above_the_lowest_kcal_per_mol": 0.14}

### COC(=O)COC(=O)c1cccc([N+](=O)[O-])c1

{"conformer": "1", "shape": "C1-O2-C3-O4 0°; O2-C3-C5-O6 176°; C3-C5-O6-C7 -74°; C5-O6-C7-O8 -5°; O6-C7-C9-C10 178°", "energy_above_the_lowest_kcal_per_mol": 0.00}
{"conformer": "2", "shape": "C1-O2-C3-O4 0°; O2-C3-C5-O6 177°; C3-C5-O6-C7 -73°; C5-O6-C7-O8 -7°; O6-C7-C9-C10 176°", "energy_above_the_lowest_kcal_per_mol": 0.02}
{"conformer": "3", "shape": "C1-O2-C3-O4 0°; O2-C3-C5-O6 -174°; C3-C5-O6-C7 73°; C5-O6-C7-O8 6°; O6-C7-C9-C10 10°", "energy_above_the_lowest_kcal_per_mol": 0.34}
{"conformer": "4", "shape": "C1-O2-C3-O4 2°; O2-C3-C5-O6 13°; C3-C5-O6-C7 70°; C5-O6-C7-O8 2°; O6-C7-C9-C10 -178°", "energy_above_the_lowest_kcal_per_mol": 0.69}
{"conformer": "5", "shape": "C1-O2-C3-O4 0°; O2-C3-C5-O6 -179°; C3-C5-O6-C7 -180°; C5-O6-C7-O8 0°; O6-C7-C9-C10 0°", "energy_above_the_lowest_kcal_per_mol": 1.65}

### CCc1c([C@@](NC=O)(OC(F)(F)F)C2CCCC2)cnn1P(C)C

{"conformer": "1", "shape": "C1-C2-C3-C4 92°; C3-C4-C5-N6 -146°; C4-C5-N6-C7 52°; C5-N6-C7-O8 166°; C4-C5-O9-C10 170°", "energy_above_the_lowest_kcal_per_mol": 0.00}
{"conformer": "2", "shape": "C1-C2-C3-C4 104°; C3-C4-C5-N6 -152°; C4-C5-N6-C7 -167°; C5-N6-C7-O8 8°; C4-C5-O9-C10 -85°", "energy_above_the_lowest_kcal_per_mol": 0.36}
{"conformer": "3", "shape": "C1-C2-C3-C4 110°; C3-C4-C5-N6 35°; C4-C5-N6-C7 -150°; C5-N6-C7-O8 -176°; C4-C5-O9-C10 176°", "energy_above_the_lowest_kcal_per_mol": 3.26}
{"conformer": "4", "shape": "C1-C2-C3-C4 -107°; C3-C4-C5-N6 35°; C4-C5-N6-C7 54°; C5-N6-C7-O8 167°; C4-C5-O9-C10 171°", "energy_above_the_lowest_kcal_per_mol": 3.84}
{"conformer": "5", "shape": "C1-C2-C3-C4 -112°; C3-C4-C5-N6 36°; C4-C5-N6-C7 45°; C5-N6-C7-O8 -9°; C4-C5-O9-C10 -76°", "energy_above_the_lowest_kcal_per_mol": 4.72}

### C[C@@H]1CC[C@@H]2C[C@@H](O)NCC[C@@H]2[C@@H]1/C=N/O

{"conformer": "1", "shape": "C6-C7-O8-H29 179°; C12-C13-C14-N15 115°; C14-N15-O16-H38 -180°; C1 on C2 axial; C6 on C5 equatorial; C11 on C12 axial; C14 on C13 equatorial", "energy_above_the_lowest_kcal_per_mol": 0.00}
{"conformer": "2", "shape": "C6-C7-O8-H29 87°; C12-C13-C14-N15 109°; C14-N15-O16-H38 -180°; C1 on C2 axial; C6 on C5 equatorial; C11 on C12 axial; C14 on C13 equatorial", "energy_above_the_lowest_kcal_per_mol": 0.83}
{"conformer": "3", "shape": "C6-C7-O8-H29 87°; C12-C13-C14-N15 10°; C14-N15-O16-H38 180°; C1 on C2 axial; C6 on C5 equatorial; C11 on C12 axial; C14 on C13 equatorial", "energy_above_the_lowest_kcal_per_mol": 0.97}
{"conformer": "4", "shape": "C6-C7-O8-H29 79°; C12-C13-C14-N15 111°; C14-N15-O16-H38 -180°", "energy_above_the_lowest_kcal_per_mol": 1.22}
{"conformer": "5", "shape": "C6-C7-O8-H29 169°; C12-C13-C14-N15 15°; C14-N15-O16-H38 179°; C1 on C2 axial; C6 on C5 equatorial; C11 on C12 axial; C14 on C13 equatorial", "energy_above_the_lowest_kcal_per_mol": 1.48}